Acidities, computed (isolated molecules, 298.15 K, ±2 kJ/mol):

**C=COCC=CCC#N**

ion formed: atom | deprotonation enthalpy (kJ/mol)
- C=COCC=C[CH-]C#N: C | 1465

**C=COCC=CCC(=O)O**

- C=COCC=CCC(=O)[O-]: O | 1423
- C=COCC=C[CH-]C(=O)O: C | 1456

**C=COCC=CCC(C)=O**

- C=COCC=C[CH-]C(C)=O: C | 1455
- C=COCC=CCC([CH2-])=O: C | 1515

**C=COCC=CCCO**

- C=COCC=CCC[O-]: O | 1553

**C=COCC=CCN**

- C=COCC=CC[NH-]: N | 1634